**Computed electron affinities of radicals (gas phase, 298.15 K, from a machine-learned potential, ±0.5 kcal/mol)**

radical: anion | electron affinity (kcal/mol)
C#CC(CN(C)C)=N[O]: C#CC(CN(C)C)=N[O-] | 47.5
C#CC(CC=C)=N[O]: C#CC(CC=C)=N[O-] | 49.0
C#CC(CF)=N[O]: C#CC(CF)=N[O-] | 53.6
[C]#CC(CN(C)C)=NO: [C-]#CC(CN(C)C)=NO | 78.5
[C]#CC(CC=C)=NO: [C-]#CC(CC=C)=NO | 80.7
[C]#CC(CF)=NO: [C-]#CC(CF)=NO | 83.5